Isomers of C9H11FO, calculated (isolated molecules, 298.15 K, machine-learned potential, ±0.009 eV):

isomer: enthalpy above the lowest of these (eV)
C=CO[C@@H](/C=C\C#CC)CF: 0.000
C=CO[C@@H](/C=C/C#CC)CF: 0.046